Electron affinities of radicals (computed, isolated molecules, 298.15 K, machine-learned potential, ±0.02 eV)

radical: anion; electron affinity (eV)
- [NH]C1CN(c2ccccc2)CCO1: [NH-]C1CN(c2ccccc2)CCO1; 1.559
- CC(C)(C)[C](O)C(=O)OCC=O: CC(C)(C)[C-](O)C(=O)OCC=O; 1.607
- [CH2]C(=O)NCCc1cccc(F)c1: [CH2-]C(=O)NCCc1cccc(F)c1; 1.800
- C#CC1CCCC([S])C1: C#CC1CCCC([S-])C1; 2.295
- C=C[CH]C(=O)c1cccc(C(F)(F)F)c1: C=C[CH-]C(=O)c1cccc(C(F)(F)F)c1; 2.313
- CC(C)(C)C(O)C(=O)O[CH]C=O: CC(C)(C)C(O)C(=O)O[CH-]C=O; 2.339
- CSc1cc([NH])c(C#N)o1: CSc1cc([NH-])c(C#N)o1; 2.349
- FC(F)(F)OC1=CC=C[N]1: FC(F)(F)Oc1ccc[n-]1; 2.508
- CC(C)(C)C([O])C(=O)OCC=O: CC(C)(C)C([O-])C(=O)OCC=O; 2.690
- COC(=O)[CH]C(O)C(O)OC(F)(F)F: COC(=O)[CH-]C(O)C(O)OC(F)(F)F; 2.709
- CC(=O)[N]CCc1cccc(F)c1: CC(=O)[N-]CCc1cccc(F)c1; 2.912
- [C]#CC1CCCC(S)C1: [C-]#CC1CCCC(S)C1; 3.129